## Electron affinities of radicals, calculated (gas phase, 298.15 K, ±0.6 kcal/mol)

radical                               anion                                  electron affinity (kcal/mol)
CS[C]1CC(=O)NC1=O                     CS[C-]1CC(=O)NC1=O                     48.7
Cc1ccc(C2[C](S)C(=O)NC2=O)cc1         Cc1ccc(C2C(=O)NC(=O)[C-]2S)cc1         52.2
C[Si](C)(C)C1C(=O)NC(=O)C1[CH]C(=O)O  C[Si](C)(C)C1C(=O)NC(=O)C1[CH-]C(=O)O  55.7
CSC1[CH]C(=O)NC1=O                    CSC1[CH-]C(=O)NC1=O                    56.9
Cc1ccc([C]2C(=O)NC(=O)C2S)cc1         Cc1ccc([C-]2C(=O)NC(=O)C2S)cc1         57.8
N#CC1[C](C2CCC2)C(=O)NC1=O            N#CC1C(=O)NC(=O)[C-]1C1CCC1            60.9
C[Si](C)(C)C1[C](CC(=O)O)C(=O)NC1=O   C[Si](C)(C)C1C(=O)NC(=O)[C-]1CC(=O)O   64.2
Cc1ccc(C2C(=O)NC(=O)C2[S])cc1         Cc1ccc(C2C(=O)NC(=O)C2[S-])cc1         66.5
C[Si](C)(C)[C]1C(=O)NC(=O)C1CC(=O)O   C[Si](C)(C)[C-]1C(=O)NC(=O)C1CC(=O)O   67.5
N#C[C]1C(=O)NC(=O)C1C1CCC1            N#C[C-]1C(=O)NC(=O)C1C1CCC1            72.8
C[Si](C)(C)C1C(=O)NC(=O)C1CC([O])=O   C[Si](C)(C)C1C(=O)NC(=O)C1CC(=O)[O-]   92.3
N#CC1C(=O)[N]C(=O)C1C1CCC1            N#CC1C(=O)[N-]C(=O)C1C1CCC1            108.1
C[Si](C)(C)C1C(=O)[N]C(=O)C1CC(=O)O   C[Si](C)(C)C1C(=O)[N-]C(=O)C1CC(=O)O   109.2